# Bond strengths, calculated (gas phase, 298.15 K, ±2 kJ/mol)

## O=CC(NC(=O)c1ccccc1)[N+](=O)[O-]

bond: radicals formed | bond dissociation enthalpy (kJ/mol)
C-N: O=C[CH]NC(=O)c1ccccc1 + O=[N+][O-] | 158
C-C: [CH]=O + O=C(N[CH][N+](=O)[O-])c1ccccc1 | 285
C-H: O=C[C](NC(=O)c1ccccc1)[N+](=O)[O-] + [H] | 367
C-N: O=C[CH][N+](=O)[O-] + [NH]C(=O)c1ccccc1 | 381
C-H: O=[C]C(NC(=O)c1ccccc1)[N+](=O)[O-] + [H] | 394
C-N: [NH]C(C=O)[N+](=O)[O-] + O=[C]c1ccccc1 | 414
C-C: O=[C]NC(C=O)[N+](=O)[O-] + [c]1ccccc1 | 438
N-H: O=CC([N]C(=O)c1ccccc1)[N+](=O)[O-] + [H] | 460
C-H: O=CC(NC(=O)c1[c]cccc1)[N+](=O)[O-] + [H] | 465
C-H: O=CC(NC(=O)c1cc[c]cc1)[N+](=O)[O-] + [H] | 473
C-H: O=CC(NC(=O)c1c[c]ccc1)[N+](=O)[O-] + [H] | 474

## O=CC(O)NC(=O)c1ccccc1

C-H: O=C[C](O)NC(=O)c1ccccc1 + [H] | 306
C-C: [CH]=O + O=C(N[CH]O)c1ccccc1 | 321
C-N: O=C[CH]O + [NH]C(=O)c1ccccc1 | 330
C-O: O=C[CH]NC(=O)c1ccccc1 + [OH] | 330
C-H: O=[C]C(O)NC(=O)c1ccccc1 + [H] | 392
C-N: [NH]C(O)C=O + O=[C]c1ccccc1 | 406
C-C: O=[C]NC(O)C=O + [c]1ccccc1 | 435
O-H: [O]C(C=O)NC(=O)c1ccccc1 + [H] | 451
N-H: O=CC(O)[N]C(=O)c1ccccc1 + [H] | 456
C-H: O=CC(O)NC(=O)c1[c]cccc1 + [H] | 466
C-H: O=CC(O)NC(=O)c1cc[c]cc1 + [H] | 473
C-H: O=CC(O)NC(=O)c1c[c]ccc1 + [H] | 473

## BrC(Cc1ccccc1)c1ccccc1

C-Br: [Br] + [CH](Cc1ccccc1)c1ccccc1 | 254
C-C: Br[CH]c1ccccc1 + [CH2]c1ccccc1 | 281
C-H: BrC([CH]c1ccccc1)c1ccccc1 + [H] | 367
C-H: Br[C](Cc1ccccc1)c1ccccc1 + [H] | 372
C-C: [CH2]C(Br)c1ccccc1 + [c]1ccccc1 | 426
C-C: Br[CH]Cc1ccccc1 + [c]1ccccc1 | 429
C-H: BrC(Cc1[c]cccc1)c1ccccc1 + [H] | 471
C-H: BrC(Cc1c[c]ccc1)c1ccccc1 + [H] | 471
C-H: BrC(Cc1ccccc1)c1c[c]ccc1 + [H] | 472
C-H: BrC(Cc1cc[c]cc1)c1ccccc1 + [H] | 472
C-H: BrC(Cc1ccccc1)c1cc[c]cc1 + [H] | 473
C-H: BrC(Cc1ccccc1)c1[c]cccc1 + [H] | 474

## C#CC(c1ccccc1)C1CO1

C-C: C#C[CH]c1ccccc1 + [CH]1CO1 | 312
C-H: C#C[C](c1ccccc1)C1CO1 + [H] | 336
C-C: C#C[CH]C1CO1 + [c]1ccccc1 | 373
C-H: C#CC([C]1CO1)c1ccccc1 + [H] | 433
C-H: C#CC(c1ccccc1)C1[CH]O1 + [H] | 436
C-C: [C]#C + [CH](c1ccccc1)C1CO1 | 463
C-H: C#CC(c1c[c]ccc1)C1CO1 + [H] | 471
C-H: C#CC(c1cc[c]cc1)C1CO1 + [H] | 472
C-H: C#CC(c1[c]cccc1)C1CO1 + [H] | 475
C-H: [C]#CC(c1ccccc1)C1CO1 + [H] | 558

## C#CC(c1ccccc1)P(C)C

C-P: C#C[CH]c1ccccc1 + C[P]C | 226
C-P: C#CC([P]C)c1ccccc1 + [CH3] | 315
C-H: C#C[C](c1ccccc1)P(C)C + [H] | 332
C-C: C#C[CH]P(C)C + [c]1ccccc1 | 373
C-H: C#CC(c1ccccc1)P([CH2])C + [H] | 413
C-C: [C]#C + CP(C)[CH]c1ccccc1 | 469
C-H: C#CC(c1c[c]ccc1)P(C)C + [H] | 471
C-H: C#CC(c1cc[c]cc1)P(C)C + [H] | 473
C-H: C#CC(c1[c]cccc1)P(C)C + [H] | 474
C-H: [C]#CC(c1ccccc1)P(C)C + [H] | 551

## C#CC(c1ccccc1)c1ccco1

C-H: C#C[C](c1ccccc1)c1ccco1 + [H] | 297
C-C: C#C[CH]c1ccco1 + [c]1ccccc1 | 324
C-C: C#C[CH]c1ccccc1 + [c]1ccco1 | 368
C-C: [C]#C + [CH](c1ccccc1)c1ccco1 | 416
C-H: C#CC(c1cc[c]cc1)c1ccco1 + [H] | 469
C-H: C#CC(c1c[c]ccc1)c1ccco1 + [H] | 469
C-H: C#CC(c1[c]cccc1)c1ccco1 + [H] | 475
C-H: C#CC(c1ccccc1)c1c[c]co1 + [H] | 498
C-H: C#CC(c1ccccc1)c1cc[c]o1 + [H] | 502
C-H: C#CC(c1ccccc1)c1[c]cco1 + [H] | 502
C-H: [C]#CC(c1ccccc1)c1ccco1 + [H] | 558

## C#CCC(C)c1ccccc1

C-C: C#C[CH2] + C[CH]c1ccccc1 | 275
C-C: C#CC[CH]c1ccccc1 + [CH3] | 327
C-H: C#CC[C](C)c1ccccc1 + [H] | 370
C-H: C#C[CH]C(C)c1ccccc1 + [H] | 373
C-H: C#CCC([CH2])c1ccccc1 + [H] | 425
C-C: C#CC[CH]C + [c]1ccccc1 | 426
C-H: C#CCC(C)c1[c]cccc1 + [H] | 468
C-H: C#CCC(C)c1c[c]ccc1 + [H] | 471
C-H: C#CCC(C)c1cc[c]cc1 + [H] | 473
C-C: [C]#C + [CH2]C(C)c1ccccc1 | 525
C-H: [C]#CCC(C)c1ccccc1 + [H] | 557

## C#CCC(c1ccccc1)c1ccc(C)cc1

C-C: C#C[CH2] + Cc1ccc([CH]c2ccccc2)cc1 | 252
C-H: C#CC[C](c1ccccc1)c1ccc(C)cc1 + [H] | 352
C-H: C#CCC(c1ccccc1)c1ccc([CH2])cc1 + [H] | 374
C-H: C#C[CH]C(c1ccccc1)c1ccc(C)cc1 + [H] | 374
C-C: C#CC[CH]c1ccc(C)cc1 + [c]1ccccc1 | 377
C-C: C#CC[CH]c1ccccc1 + Cc1cc[c]cc1 | 379
C-C: C#CCC(c1cc[c]cc1)c1ccccc1 + [CH3] | 433
C-H: C#CCC(c1[c]cc(C)cc1)c1ccccc1 + [H] | 466
C-H: C#CCC(c1[c]cccc1)c1ccc(C)cc1 + [H] | 467
C-H: C#CCC(c1c[c]c(C)cc1)c1ccccc1 + [H] | 470
C-H: C#CCC(c1c[c]ccc1)c1ccc(C)cc1 + [H] | 471
C-H: C#CCC(c1cc[c]cc1)c1ccc(C)cc1 + [H] | 472
C-C: [C]#C + [CH2]C(c1ccccc1)c1ccc(C)cc1 | 525
C-H: [C]#CCC(c1ccccc1)c1ccc(C)cc1 + [H] | 558